Bond lengths and angles, calculated (gas phase, atoms numbered as in the SMILES, hydrogens last)

**C[S@@](=O)[C@H](C=O)/C=C\[N+](=O)[O-]**

| bond | length (Å) |
| --- | --- |
| C1-S2 | 1.799 |
| S2=O3 | 1.480 |
| S2-C4 | 1.870 |
| C4-C5 | 1.516 |
| C5=O6 | 1.204 |
| C4-C7 | 1.485 |
| C7=C8 | 1.332 |
| C8-N9 | 1.451 |
| N9=O10 | 1.229 |
| N9-O11 | 1.221 |
| C1-H12 | 1.088 |
| C1-H13 | 1.087 |
| C1-H14 | 1.088 |
| C4-H15 | 1.089 |
| C5-H16 | 1.099 |
| C7-H17 | 1.083 |
| C8-H18 | 1.076 |

| angle | value (degrees) |
| --- | --- |
| C1-S2-O3 | 106.7 |
| C1-S2-C4 | 96.3 |
| O3-S2-C4 | 105.8 |
| S2-C4-C5 | 106.6 |
| S2-C4-C7 | 109.8 |
| C5-C4-C7 | 112.3 |
| C4-C5-O6 | 123.2 |
| C4-C7-C8 | 128.1 |
| C7-C8-N9 | 124.0 |
| C8-N9-O10 | 119.2 |
| C8-N9-O11 | 116.2 |
| O10-N9-O11 | 124.6 |

**C[Si](C)(C)[C@@H]1C[C@@H](C=O)C[C@@H]1NN**

| bond | length (Å) |
| --- | --- |
| C1-Si2 | 1.868 |
| Si2-C3 | 1.872 |
| Si2-C4 | 1.867 |
| Si2-C5 | 1.890 |
| C5-C6 | 1.545 |
| C6-C7 | 1.556 |
| C7-C8 | 1.500 |
| C8=O9 | 1.206 |
| C7-C10 | 1.540 |
| C10-C11 | 1.536 |
| C11-N12 | 1.461 |
| N12-N13 | 1.425 |
| C11-C5 | 1.532 |
| C1-H14 | 1.089 |
| C1-H15 | 1.092 |
| C1-H16 | 1.091 |
| C3-H17 | 1.091 |
| C3-H18 | 1.091 |
| C3-H19 | 1.092 |
| C4-H20 | 1.092 |
| C4-H21 | 1.090 |
| C4-H22 | 1.091 |
| C5-H23 | 1.097 |
| C6-H24 | 1.091 |
| C6-H25 | 1.090 |
| C7-H26 | 1.089 |
| C8-H27 | 1.110 |
| C10-H28 | 1.090 |
| C10-H29 | 1.094 |
| C11-H30 | 1.092 |
| N12-H31 | 1.013 |
| N13-H32 | 1.011 |
| N13-H33 | 1.016 |

| angle | value (degrees) |
| --- | --- |
| C1-Si2-C3 | 108.5 |
| C1-Si2-C4 | 110.4 |
| C1-Si2-C5 | 112.5 |
| C3-Si2-C4 | 109.8 |
| C3-Si2-C5 | 106.7 |
| C4-Si2-C5 | 108.9 |
| Si2-C5-C6 | 116.3 |
| Si2-C5-C11 | 116.6 |
| C6-C5-C11 | 104.0 |
| C5-C6-C7 | 106.4 |
| C6-C7-C8 | 111.2 |
| C6-C7-C10 | 105.0 |
| C8-C7-C10 | 110.7 |
| C7-C8-O9 | 125.5 |

**C[Si](C)(C)[C@@H]1C[C@@H](C=O)C[C@H]1NN**

| bond | length (Å) |
| --- | --- |
| C1-Si2 | 1.868 |
| Si2-C3 | 1.872 |
| Si2-C4 | 1.872 |
| Si2-C5 | 1.878 |
| C5-C6 | 1.551 |
| C6-C7 | 1.524 |
| C7-C8 | 1.515 |
| C8=O9 | 1.206 |
| C7-C10 | 1.528 |
| C10-C11 | 1.529 |
| C11-N12 | 1.465 |
| N12-N13 | 1.425 |
| C11-C5 | 1.550 |
| C1-H14 | 1.091 |
| C1-H15 | 1.091 |
| C1-H16 | 1.091 |
| C3-H17 | 1.092 |
| C3-H18 | 1.091 |
| C3-H19 | 1.092 |
| C4-H20 | 1.092 |
| C4-H21 | 1.091 |
| C4-H22 | 1.091 |
| C5-H23 | 1.094 |
| C6-H24 | 1.088 |
| C6-H25 | 1.093 |
| C7-H26 | 1.095 |
| C8-H27 | 1.105 |
| C10-H28 | 1.091 |
| C10-H29 | 1.093 |
| C11-H30 | 1.101 |
| N12-H31 | 1.012 |
| N13-H32 | 1.010 |
| N13-H33 | 1.017 |

| angle | value (degrees) |
| --- | --- |
| C1-Si2-C3 | 109.7 |
| C1-Si2-C4 | 109.9 |
| C1-Si2-C5 | 108.7 |
| C3-Si2-C4 | 109.1 |
| C3-Si2-C5 | 110.1 |
| C4-Si2-C5 | 109.3 |
| Si2-C5-C6 | 112.8 |
| Si2-C5-C11 | 114.5 |
| C6-C5-C11 | 106.0 |
| C5-C6-C7 | 104.5 |
| C6-C7-C8 | 112.1 |
| C6-C7-C10 | 103.0 |
| C8-C7-C10 | 112.0 |
| C7-C8-O9 | 124.2 |

**COCOC(=O)Cc1ccc(N)cc1**

| bond | length (Å) |
| --- | --- |
| C1-O2 | 1.420 |
| O2-C3 | 1.379 |
| C3-O4 | 1.430 |
| O4-C5 | 1.355 |
| C5=O6 | 1.201 |
| C5-C7 | 1.508 |
| C7-C8 | 1.509 |
| C8:C9 | 1.394 |
| C9:C10 | 1.387 |
| C10:C11 | 1.397 |
| C11-N12 | 1.397 |
| C11:C13 | 1.395 |
| C13:C14 | 1.389 |
| C14:C8 | 1.392 |
| C1-H15 | 1.094 |
| C1-H16 | 1.090 |
| C1-H17 | 1.085 |
| C3-H18 | 1.091 |
| C3-H19 | 1.085 |
| C7-H20 | 1.089 |
| C7-H21 | 1.087 |
| C9-H22 | 1.083 |
| C10-H23 | 1.082 |
| N12-H24 | 1.006 |
| N12-H25 | 1.006 |
| C13-H26 | 1.083 |
| C14-H27 | 1.082 |

| angle | value (degrees) |
| --- | --- |
| C1-O2-C3 | 113.1 |
| O2-C3-O4 | 111.4 |
| C3-O4-C5 | 115.5 |
| O4-C5-O6 | 124.1 |
| O4-C5-C7 | 110.2 |
| O6-C5-C7 | 125.6 |
| C5-C7-C8 | 109.1 |
| C7-C8-C9 | 120.3 |
| C7-C8-C14 | 121.4 |
| C9-C8-C14 | 118.2 |
| C8-C9-C10 | 121.1 |
| C9-C10-C11 | 120.5 |
| C10-C11-N12 | 120.6 |
| C10-C11-C13 | 118.6 |

**CO[C@@H]1C[C@@]2(SC)[C@@H]3CCCCC[C@@]32CCO1**

| bond | length (Å) |
| --- | --- |
| C1-O2 | 1.416 |
| O2-C3 | 1.386 |
| C3-C4 | 1.540 |
| C4-C5 | 1.518 |
| C5-S6 | 1.784 |
| S6-C7 | 1.801 |
| C5-C8 | 1.525 |
| C8-C9 | 1.508 |
| C9-C10 | 1.542 |
| C10-C11 | 1.529 |
| C11-C12 | 1.529 |
| C12-C13 | 1.539 |
| C13-C14 | 1.514 |
| C14-C15 | 1.513 |
| C15-C16 | 1.530 |
| C16-O17 | 1.415 |
| O17-C3 | 1.409 |
| C14-C5 | 1.520 |
| C14-C8 | 1.509 |
| C1-H18 | 1.095 |
| C1-H19 | 1.086 |
| C1-H20 | 1.089 |
| C3-H21 | 1.105 |
| C4-H22 | 1.089 |
| C4-H23 | 1.090 |
| C7-H24 | 1.088 |
| C7-H25 | 1.088 |
| C7-H26 | 1.088 |
| C8-H27 | 1.086 |
| C9-H28 | 1.092 |
| C9-H29 | 1.089 |
| C10-H30 | 1.092 |
| C10-H31 | 1.093 |
| C11-H32 | 1.092 |
| C11-H33 | 1.092 |
| C12-H34 | 1.093 |
| C12-H35 | 1.093 |
| C13-H36 | 1.086 |
| C13-H37 | 1.093 |
| C15-H38 | 1.093 |
| C15-H39 | 1.091 |
| C16-H40 | 1.097 |
| C16-H41 | 1.088 |

| angle | value (degrees) |
| --- | --- |
| C1-O2-C3 | 113.0 |
| O2-C3-C4 | 107.8 |
| O2-C3-O17 | 108.3 |
| C4-C3-O17 | 113.4 |
| C3-C4-C5 | 114.4 |
| C4-C5-S6 | 114.3 |
| C4-C5-C8 | 116.9 |
| C4-C5-C14 | 116.3 |
| S6-C5-C8 | 120.9 |
| S6-C5-C14 | 118.2 |
| C8-C5-C14 | 59.4 |
| C5-S6-C7 | 99.4 |
| C5-C8-C9 | 122.9 |
| C5-C8-C14 | 60.1 |

**CO[C@@H]1C[C@@]2(SC)[C@H]3CCCCC[C@]32CCO1**

| bond | length (Å) |
| --- | --- |
| C1-O2 | 1.416 |
| O2-C3 | 1.385 |
| C3-C4 | 1.549 |
| C4-C5 | 1.508 |
| C5-S6 | 1.811 |
| S6-C7 | 1.802 |
| C5-C8 | 1.515 |
| C8-C9 | 1.510 |
| C9-C10 | 1.528 |
| C10-C11 | 1.525 |
| C11-C12 | 1.526 |
| C12-C13 | 1.536 |
| C13-C14 | 1.530 |
| C14-C15 | 1.510 |
| C15-C16 | 1.547 |
| C16-O17 | 1.425 |
| O17-C3 | 1.425 |
| C14-C5 | 1.529 |
| C14-C8 | 1.508 |
| C1-H18 | 1.095 |
| C1-H19 | 1.089 |
| C1-H20 | 1.086 |
| C3-H21 | 1.100 |
| C4-H22 | 1.089 |
| C4-H23 | 1.090 |
| C7-H24 | 1.088 |
| C7-H25 | 1.089 |
| C7-H26 | 1.089 |
| C8-H27 | 1.085 |
| C9-H28 | 1.092 |
| C9-H29 | 1.092 |
| C10-H30 | 1.092 |
| C10-H31 | 1.094 |
| C11-H32 | 1.092 |
| C11-H33 | 1.095 |
| C12-H34 | 1.094 |
| C12-H35 | 1.092 |
| C13-H36 | 1.089 |
| C13-H37 | 1.090 |
| C15-H38 | 1.088 |
| C15-H39 | 1.094 |
| C16-H40 | 1.089 |
| C16-H41 | 1.095 |

| angle | value (degrees) |
| --- | --- |
| C1-O2-C3 | 112.9 |
| O2-C3-C4 | 107.5 |
| O2-C3-O17 | 108.7 |
| C4-C3-O17 | 113.1 |
| C3-C4-C5 | 105.1 |
| C4-C5-S6 | 110.4 |
| C4-C5-C8 | 134.5 |
| C4-C5-C14 | 113.6 |
| S6-C5-C8 | 110.8 |
| S6-C5-C14 | 119.0 |
| C8-C5-C14 | 59.4 |
| C5-S6-C7 | 97.4 |
| C5-C8-C9 | 124.5 |
| C5-C8-C14 | 60.8 |